**Computed conformers (isolated molecules, atoms numbered as in the SMILES, hydrogens last, ±0.1 kcal/mol)**

COC/N=C(\Cc1ccc([N+](=O)[O-])cc1)OC:

conformer	shape	energy above the lowest (kcal/mol)
1	C1-O2-C3-N4 66°; O2-C3-N4-C5 63°; N4-C5-C6-C7 -109°; C5-C6-C7-C8 -78°; C9-C10-N11-O12 180°	0.00
2	C1-O2-C3-N4 -67°; O2-C3-N4-C5 -56°; N4-C5-C6-C7 100°; C5-C6-C7-C8 64°; C9-C10-N11-O12 179°	0.04
3	C1-O2-C3-N4 -69°; O2-C3-N4-C5 -64°; N4-C5-C6-C7 -80°; C5-C6-C7-C8 -59°; C9-C10-N11-O12 -1°	1.11
4	C1-O2-C3-N4 67°; O2-C3-N4-C5 170°; N4-C5-C6-C7 82°; C5-C6-C7-C8 61°; C9-C10-N11-O12 0°	1.36
5	C1-O2-C3-N4 174°; O2-C3-N4-C5 67°; N4-C5-C6-C7 -118°; C5-C6-C7-C8 -106°; C9-C10-N11-O12 -180°	1.48

CC(=O)OC[C@H](O)[Si](C)(C)C:

conformer	shape	energy above the lowest (kcal/mol)
1	C1-C2-O4-C5 176°; C2-O4-C5-C6 73°; O4-C5-C6-O7 -90°; C5-C6-O7-H18 41°; C5-C6-Si8-C9 -66°; hydrogen bond O7-H···O3 1.88 Å	0.00
2	C1-C2-O4-C5 180°; C2-O4-C5-C6 177°; O4-C5-C6-O7 -61°; C5-C6-O7-H18 54°; C5-C6-Si8-C9 58°	0.31
3	C1-C2-O4-C5 -180°; C2-O4-C5-C6 -88°; O4-C5-C6-O7 68°; C5-C6-O7-H18 13°; C5-C6-Si8-C9 -173°; hydrogen bond O7-H···O3 2.04 Å	0.36
4	C1-C2-O4-C5 -179°; C2-O4-C5-C6 -87°; O4-C5-C6-O7 -61°; C5-C6-O7-H18 53°; C5-C6-Si8-C9 58°	0.52
5	C1-C2-O4-C5 178°; C2-O4-C5-C6 177°; O4-C5-C6-O7 69°; C5-C6-O7-H18 -64°; C5-C6-Si8-C9 82°	1.19